## Electron affinities of radicals, calculated (gas phase, 298.15 K, machine-learned potential, ±0.5 kcal/mol)

radical: anion; electron affinity (kcal/mol)
N#C[CH]C(=CO)C1CC1: N#C[CH-]C(=CO)C1CC1; 37.0
N#CCC(=C[O])C1CC1: N#CCC(=C[O-])C1CC1; 52.3
N#C[CH]C(=C[SiH3])C1CC1: N#C[CH-]C(=C[SiH3])C1CC1; 51.5
N#C[CH]C(=Cc1cccs1)C1CC1: N#C[CH-]C(=Cc1cccs1)C1CC1; 43.9